## Calculated vibrations of CO[C@@]1(OC(F)(F)F)C[C@@H]([N+](=O)[O-])Nc2nc(N)sc21, C8H9F3N4O4S (isolated molecules, harmonic)

Harmonic vibrations (cm^-1): 39, 50, 65, 71, 87, 96, 120, 158, 167, 196, 207, 215, 232, 286, 302, 317, 328, 346, 373, 380, 421, 445, 467, 482, 512, 520, 548, 578, 582, 616, 627, 640, 656, 677, 691, 721, 731, 759, 822, 857, 883, 920, 961, 1035, 1059, 1077, 1098, 1119, 1161, 1186, 1209, 1219, 1227, 1240, 1262, 1288, 1314, 1332, 1351, 1355, 1391, 1395, 1404, 1472, 1480, 1506, 1508, 1529, 1569, 1625, 1647, 1652, 3042, 3096, 3121, 3127, 3165, 3172, 3582, 3613, 3700
Zero-point energy: 125.1 kcal/mol
Entropy at 298.15 K (vibrations below 60 cm^-1 counted as 60): 574.0 J/(mol K)
Rotational constants (GHz): 0.411, 0.296, 0.208